Electron affinities of radicals (computed, isolated molecules, 298.15 K, machine-learned potential, ±0.6 kcal/mol)

radical: anion | electron affinity (kcal/mol)
- [CH2]S(=O)(=O)CNC(=O)c1cccc(CN)c1: [CH2-]S(=O)(=O)CNC(=O)c1cccc(CN)c1 | 60.5
- CS(=O)(=O)[CH]NC(=O)c1cccc(CN)c1: CS(=O)(=O)[CH-]NC(=O)c1cccc(CN)c1 | 48.9
- CS(=O)(=O)C[N]C(=O)c1cccc(CN)c1: CS(=O)(=O)C[N-]C(=O)c1cccc(CN)c1 | 87.4
- CS(=O)(=O)CNC(=O)c1cccc(C[NH])c1: CS(=O)(=O)CNC(=O)c1cccc(C[NH-])c1 | 36.0